# Geometry of NC[C@@H](CCCO)B(O)O, C5H14BNO3, calculated (gas phase, Å, at the energy minimum)

24
C5H14BNO3
H 0.1980 2.1638 -0.4097
H 1.0142 -1.4556 -2.2042
C 0.0477 0.2989 0.6497
O 2.7300 -1.4192 1.2990
C -1.3787 2.3391 1.0336
H -0.0959 -0.0976 -2.1296
N -0.7664 -1.9337 -1.2558
H -1.2580 1.2615 -0.7963
C 0.2883 -0.9520 -1.5647
O 1.1376 -2.9453 0.4815
H -1.5378 -1.4810 -0.7820
H -1.3709 4.0505 0.1135
H 1.7863 0.2022 -0.5855
C 0.9869 -0.4834 -0.2875
H -1.1447 -2.3214 -2.1097
H 3.0126 -2.2044 1.7735
H -0.7255 2.6569 1.8522
O -2.0394 3.4545 0.4554
H -0.7410 -0.3614 1.0261
H 0.3479 -2.9469 -0.0913
C -0.5870 1.5337 0.0207
H -2.1679 1.7246 1.4657
B 1.6419 -1.6857 0.5169
H 0.6219 0.6021 1.5286

Rotational constants (GHz): 2.061, 0.596, 0.507